# Geometry (calculated, isolated molecules, Å, at the energy minimum)

29
C9H16N2O2
C 1.7053 -1.1658 0.9424
N 0.9951 0.0581 1.3157
H 1.6740 -0.4093 -2.4219
H -3.8439 -1.4695 -1.0862
H 3.0673 -0.1792 -0.3831
C 1.2437 -0.6567 -1.4516
H 2.8571 -1.8890 -0.7242
H -0.4434 2.0205 1.7979
C -0.1460 0.3438 0.4594
H 0.6144 -1.5401 -1.5917
H -0.5174 0.5555 -1.6484
H 1.8729 1.6933 -0.4761
O -2.1399 -0.6752 -0.3609
H -0.5836 3.1281 -0.9375
O -1.3902 -1.3607 1.6381
C -1.2667 -0.6664 0.6592
H 0.6634 -0.0216 2.2690
H -3.8370 -1.2534 0.6873
H 1.0408 -2.0406 0.9307
H 0.6856 3.4490 0.2381
C 0.3556 0.4881 -0.9974
H -2.9114 -2.5763 -0.0386
C -3.2556 -1.5555 -0.1801
H 2.4728 -1.3476 1.6933
C 2.3286 -0.9818 -0.4299
N 1.0195 1.7891 -1.0146
C 0.1193 2.6594 -0.2489
H -1.7277 1.8379 0.5997
C -0.6525 1.7657 0.7603
SMILES: COC(=O)[C@]12CCN[C@H]1CCCN2

29
C9H16N2O2
C -0.2603 -0.4861 -0.3095
H -0.2895 2.7917 -1.4630
H -0.8747 -1.9987 -1.6770
H 0.5052 2.2017 -0.0049
H -2.4638 1.9568 -0.7089
C 1.5206 -1.2014 2.8471
N -1.5910 -0.4520 0.2655
H 0.7239 -1.3706 -3.2642
H -2.7976 0.8010 1.4063
H 2.0577 -1.4777 -2.1236
H -1.0868 0.9385 1.8070
H -1.7895 2.9274 0.5956
C 0.0586 -1.6857 -1.2099
C -1.6595 2.0055 0.0279
O 1.8983 0.1631 0.6657
H 2.4501 -1.6012 2.4504
H -1.7130 -1.2211 0.9113
H 1.7014 -0.2026 3.2357
N 1.0444 0.3741 -2.1157
C 1.0468 -1.0986 -2.2603
C 0.8434 -0.4180 0.7524
H -1.0151 0.4889 -1.9945
O 0.5182 -1.1614 1.8253
C -0.1519 0.6490 -1.3379
C -1.7976 0.8174 0.9751
C -0.3120 2.0105 -0.7034
H 1.1224 -1.8474 3.6207
H 0.4720 -2.5355 -0.6682
H 1.8393 0.6325 -1.5451
SMILES: COC(=O)[C@]12CCN[C@@H]1CCCN2

34
C11H17BrFNO3
O -0.5663 -1.1741 -1.8464
H 2.4244 -1.3046 0.5711
H -2.0013 1.3381 1.3710
H 1.3568 -3.2823 1.3058
O -1.0281 -0.3218 2.1321
F -1.6159 1.2549 -0.9188
C -0.2860 1.6650 -1.0596
H 0.6892 3.5767 -1.2918
H 0.0801 1.2216 -1.9850
H -1.4976 -1.7993 -3.5173
H -1.3389 1.4621 3.0086
H 0.8435 -2.3892 2.7454
H 0.0668 2.7600 1.3847
Br 2.3838 1.5926 -0.2854
O 1.6192 -1.5867 -1.6126
H 1.7472 -0.4300 1.9433
C -0.8405 -0.9750 0.8777
H -0.7917 3.6247 -0.3178
N -0.5143 -2.3443 1.0942
H -0.1661 -2.8636 -2.9788
C 0.5909 -1.1395 -1.1741
C -0.3120 3.1713 -1.1821
C -1.1510 1.0831 2.0062
C 0.1452 1.6773 1.4681
C 1.5140 -1.1039 1.1247
H 0.9391 1.4702 2.1830
H -0.8938 3.4293 -2.0643
C 0.8468 -2.3864 1.6546
H 0.2070 -1.3233 -3.7691
C 0.4558 -0.4717 0.1976
H -1.7306 -0.8600 0.2628
C 0.5183 1.0743 0.1161
C -0.4926 -1.8360 -3.1133
H -1.2015 -2.8096 1.6695
SMILES: COC(=O)[C@]12CCN[C@H]1OCC[C@]2(Br)[C@H](C)F